Computed vibrations of C[S@](=O)[C@H](O)[C@@H](O)CS, C4H10O3S2 (isolated molecules, harmonic)

Harmonic vibrations (cm^-1): 51, 83, 105, 179, 189, 215, 227, 242, 289, 303, 352, 384, 407, 474, 541, 670, 697, 727, 753, 777, 817, 877, 948, 968, 1010, 1058, 1067, 1092, 1124, 1200, 1246, 1263, 1276, 1328, 1336, 1383, 1426, 1453, 1460, 1474, 1476, 2702, 3041, 3049, 3081, 3091, 3142, 3154, 3162, 3619, 3718
Zero-point energy: 92.5 kcal/mol
Entropy at 298.15 K (vibrations below 60 cm^-1 counted as 60): 432.8 J/(mol K)
Rotational constants (GHz): 1.737, 0.754, 0.657